# Conformers, computed (isolated molecules, atoms numbered as in the SMILES, hydrogens last, from a machine-learned potential, ±0.1 kcal/mol)

## C/N=C(/CC(F)(F)F)c1ccc(OC)cc1

| conformer | shape | ΔE (kcal/mol) |
| --- | --- | --- |
| 1 | N2-C3-C4-C5 110°; C3-C4-C5-F6 -54°; N2-C3-C9-C10 122°; C11-C12-O13-C14 179° | 0.00 |
| 2 | N2-C3-C4-C5 115°; C3-C4-C5-F6 -171°; N2-C3-C9-C10 -59°; C11-C12-O13-C14 0° | 0.00 |
| 3 | N2-C3-C4-C5 110°; C3-C4-C5-F6 -55°; N2-C3-C9-C10 123°; C11-C12-O13-C14 1° | 0.05 |
| 4 | N2-C3-C4-C5 -115°; C3-C4-C5-F6 -69°; N2-C3-C9-C10 61°; C11-C12-O13-C14 92° | 3.32 |

## C/N=C(\CC(F)(F)F)c1ccc(OC)cc1

| conformer | shape | ΔE (kcal/mol) |
| --- | --- | --- |
| 1 | N2-C3-C4-C5 86°; C3-C4-C5-F6 -60°; N2-C3-C9-C10 -169°; C11-C12-O13-C14 179° | 0.00 |
| 2 | N2-C3-C4-C5 96°; C3-C4-C5-F6 -58°; N2-C3-C9-C10 -4°; C11-C12-O13-C14 -179° | 0.16 |
| 3 | N2-C3-C4-C5 -96°; C3-C4-C5-F6 177°; N2-C3-C9-C10 -175°; C11-C12-O13-C14 -179° | 0.31 |

## F/C(=C/Br)C1CC1

| conformer | shape | ΔE (kcal/mol) |
| --- | --- | --- |
| 1 | F1-C2-C5-C6 102° | 0.00 |
| 2 | F1-C2-C5-C6 144° | 1.09 |

## O=C(Cc1ccc(F)cc1)/N=C/c1ccncc1

| conformer | shape | ΔE (kcal/mol) |
| --- | --- | --- |
| 1 | O1-C2-C3-C4 108°; C2-C3-C4-C5 -76°; O1-C2-N11-C12 -79°; N11-C12-C13-C14 -3° | 0.00 |
| 2 | O1-C2-C3-C4 113°; C2-C3-C4-C5 96°; O1-C2-N11-C12 -57°; N11-C12-C13-C14 0° | 0.02 |
| 3 | O1-C2-C3-C4 104°; C2-C3-C4-C5 -72°; O1-C2-N11-C12 -79°; N11-C12-C13-C14 177° | 0.03 |
| 4 | O1-C2-C3-C4 113°; C2-C3-C4-C5 -86°; O1-C2-N11-C12 -58°; N11-C12-C13-C14 -1° | 0.03 |
| 5 | O1-C2-C3-C4 -116°; C2-C3-C4-C5 78°; O1-C2-N11-C12 55°; N11-C12-C13-C14 179° | 0.05 |

## NS(=O)(=O)c1cnnnc1[N+](=O)[O-]

| conformer | shape | ΔE (kcal/mol) |
| --- | --- | --- |
| 1 | H14-N1-S2-O3 171°; N1-S2-C5-C6 109°; N9-C10-N11-O12 55°; hydrogen bond N1-H···O13 2.19 Å | 0.00 |
| 2 | H14-N1-S2-O3 -20°; N1-S2-C5-C6 106°; N9-C10-N11-O12 54° | 0.68 |
| 3 | H14-N1-S2-O3 5°; N1-S2-C5-C6 -144°; N9-C10-N11-O12 55° | 2.14 |
| 4 | H14-N1-S2-O3 -10°; N1-S2-C5-C6 25°; N9-C10-N11-O12 119° | 4.52 |

## C=C[C@@H](C=O)/C=C/CCl

| conformer | shape | ΔE (kcal/mol) |
| --- | --- | --- |
| 1 | C1-C2-C3-C4 109°; C2-C3-C4-O5 126°; C2-C3-C6-C7 19°; C6-C7-C8-Cl9 -117° | 0.00 |
| 2 | C1-C2-C3-C4 107°; C2-C3-C4-O5 128°; C2-C3-C6-C7 22°; C6-C7-C8-Cl9 118° | 0.12 |
| 3 | C1-C2-C3-C4 -24°; C2-C3-C4-O5 116°; C2-C3-C6-C7 112°; C6-C7-C8-Cl9 119° | 0.55 |
| 4 | C1-C2-C3-C4 17°; C2-C3-C4-O5 -123°; C2-C3-C6-C7 -23°; C6-C7-C8-Cl9 -117° | 0.84 |
| 5 | C1-C2-C3-C4 114°; C2-C3-C4-O5 -118°; C2-C3-C6-C7 127°; C6-C7-C8-Cl9 -117° | 1.15 |